Bond dissociation enthalpies, calculated (gas phase, 298.15 K, ±0.6 kcal/mol)

**O=C(NC(C(=O)O)C(F)(F)F)c1ccccc1**

{"bond": "C-C", "radicals_formed": "O=C(O)[CH]NC(=O)c1ccccc1 + F[C](F)F", "bond_dissociation_enthalpy_kcal_per_mol": 77.6}
{"bond": "C-C", "radicals_formed": "O=C(N[CH]C(F)(F)F)c1ccccc1 + O=[C]O", "bond_dissociation_enthalpy_kcal_per_mol": 82.1}
{"bond": "C-H", "radicals_formed": "O=C(O)[C](NC(=O)c1ccccc1)C(F)(F)F + hydrogen atom ([H])", "bond_dissociation_enthalpy_kcal_per_mol": 91.9}
{"bond": "C-N", "radicals_formed": "[NH]C(=O)c1ccccc1 + O=C(O)[CH]C(F)(F)F", "bond_dissociation_enthalpy_kcal_per_mol": 92.2}
{"bond": "C-N", "radicals_formed": "O=[C]c1ccccc1 + [NH]C(C(=O)O)C(F)(F)F", "bond_dissociation_enthalpy_kcal_per_mol": 98.4}
{"bond": "C-C", "radicals_formed": "O=[C]NC(C(=O)O)C(F)(F)F + phenyl radical ([c]1ccccc1)", "bond_dissociation_enthalpy_kcal_per_mol": 103.4}
{"bond": "N-H", "radicals_formed": "O=C([N]C(C(=O)O)C(F)(F)F)c1ccccc1 + hydrogen atom ([H])", "bond_dissociation_enthalpy_kcal_per_mol": 109.6}
{"bond": "C-O", "radicals_formed": "O=[C]C(NC(=O)c1ccccc1)C(F)(F)F + hydroxyl radical ([OH])", "bond_dissociation_enthalpy_kcal_per_mol": 110.0}
{"bond": "C-H", "radicals_formed": "O=C(NC(C(=O)O)C(F)(F)F)c1[c]cccc1 + hydrogen atom ([H])", "bond_dissociation_enthalpy_kcal_per_mol": 111.4}
{"bond": "O-H", "radicals_formed": "[O]C(=O)C(NC(=O)c1ccccc1)C(F)(F)F + hydrogen atom ([H])", "bond_dissociation_enthalpy_kcal_per_mol": 111.8}
{"bond": "C-H", "radicals_formed": "O=C(NC(C(=O)O)C(F)(F)F)c1cc[c]cc1 + hydrogen atom ([H])", "bond_dissociation_enthalpy_kcal_per_mol": 113.0}
{"bond": "C-H", "radicals_formed": "O=C(NC(C(=O)O)C(F)(F)F)c1c[c]ccc1 + hydrogen atom ([H])", "bond_dissociation_enthalpy_kcal_per_mol": 113.0}
{"bond": "C-F", "radicals_formed": "O=C(NC([C](F)F)C(=O)O)c1ccccc1 + fluorine atom ([F])", "bond_dissociation_enthalpy_kcal_per_mol": 126.4}

**O=C(NC(C(=O)O)C1CC1)c1ccccc1**

{"bond": "C-C", "radicals_formed": "O=C(O)[CH]NC(=O)c1ccccc1 + [CH]1CC1", "bond_dissociation_enthalpy_kcal_per_mol": 82.7}
{"bond": "C-C", "radicals_formed": "O=C(N[CH]C1CC1)c1ccccc1 + O=[C]O", "bond_dissociation_enthalpy_kcal_per_mol": 84.9}
{"bond": "C-N", "radicals_formed": "[NH]C(=O)c1ccccc1 + O=C(O)[CH]C1CC1", "bond_dissociation_enthalpy_kcal_per_mol": 85.4}
{"bond": "C-H", "radicals_formed": "O=C(O)[C](NC(=O)c1ccccc1)C1CC1 + hydrogen atom ([H])", "bond_dissociation_enthalpy_kcal_per_mol": 89.1}
{"bond": "C-N", "radicals_formed": "O=[C]c1ccccc1 + [NH]C(C(=O)O)C1CC1", "bond_dissociation_enthalpy_kcal_per_mol": 98.2}
{"bond": "C-C", "radicals_formed": "O=[C]NC(C(=O)O)C1CC1 + phenyl radical ([c]1ccccc1)", "bond_dissociation_enthalpy_kcal_per_mol": 102.0}
{"bond": "N-H", "radicals_formed": "O=C([N]C(C(=O)O)C1CC1)c1ccccc1 + hydrogen atom ([H])", "bond_dissociation_enthalpy_kcal_per_mol": 107.8}
{"bond": "C-H", "radicals_formed": "O=C(NC([C]1CC1)C(=O)O)c1ccccc1 + hydrogen atom ([H])", "bond_dissociation_enthalpy_kcal_per_mol": 108.2}
{"bond": "C-H", "radicals_formed": "O=C(NC(C(=O)O)C1[CH]C1)c1ccccc1 + hydrogen atom ([H])", "bond_dissociation_enthalpy_kcal_per_mol": 109.0}
{"bond": "C-O", "radicals_formed": "O=[C]C(NC(=O)c1ccccc1)C1CC1 + hydroxyl radical ([OH])", "bond_dissociation_enthalpy_kcal_per_mol": 110.3}
{"bond": "O-H", "radicals_formed": "[O]C(=O)C(NC(=O)c1ccccc1)C1CC1 + hydrogen atom ([H])", "bond_dissociation_enthalpy_kcal_per_mol": 110.9}
{"bond": "C-H", "radicals_formed": "O=C(NC(C(=O)O)C1CC1)c1[c]cccc1 + hydrogen atom ([H])", "bond_dissociation_enthalpy_kcal_per_mol": 111.3}
{"bond": "C-H", "radicals_formed": "O=C(NC(C(=O)O)C1CC1)c1cc[c]cc1 + hydrogen atom ([H])", "bond_dissociation_enthalpy_kcal_per_mol": 113.2}
{"bond": "C-H", "radicals_formed": "O=C(NC(C(=O)O)C1CC1)c1c[c]ccc1 + hydrogen atom ([H])", "bond_dissociation_enthalpy_kcal_per_mol": 113.2}

**O=C(NC(C1CC1)C1CC1)c1ccccc1**

{"bond": "C-N", "radicals_formed": "[NH]C(=O)c1ccccc1 + [CH](C1CC1)C1CC1", "bond_dissociation_enthalpy_kcal_per_mol": 91.4}
{"bond": "C-C", "radicals_formed": "O=C(N[CH]C1CC1)c1ccccc1 + [CH]1CC1", "bond_dissociation_enthalpy_kcal_per_mol": 91.4}
{"bond": "C-H", "radicals_formed": "O=C(N[C](C1CC1)C1CC1)c1ccccc1 + hydrogen atom ([H])", "bond_dissociation_enthalpy_kcal_per_mol": 93.6}
{"bond": "C-N", "radicals_formed": "O=[C]c1ccccc1 + [NH]C(C1CC1)C1CC1", "bond_dissociation_enthalpy_kcal_per_mol": 97.4}
{"bond": "C-C", "radicals_formed": "O=[C]NC(C1CC1)C1CC1 + phenyl radical ([c]1ccccc1)", "bond_dissociation_enthalpy_kcal_per_mol": 100.9}
{"bond": "N-H", "radicals_formed": "O=C([N]C(C1CC1)C1CC1)c1ccccc1 + hydrogen atom ([H])", "bond_dissociation_enthalpy_kcal_per_mol": 104.9}
{"bond": "C-H", "radicals_formed": "O=C(NC([C]1CC1)C1CC1)c1ccccc1 + hydrogen atom ([H])", "bond_dissociation_enthalpy_kcal_per_mol": 106.7}
{"bond": "C-H", "radicals_formed": "O=C(NC(C1[CH]C1)C1CC1)c1ccccc1 + hydrogen atom ([H])", "bond_dissociation_enthalpy_kcal_per_mol": 108.0}
{"bond": "C-H", "radicals_formed": "O=C(NC(C1CC1)C1CC1)c1[c]cccc1 + hydrogen atom ([H])", "bond_dissociation_enthalpy_kcal_per_mol": 110.5}
{"bond": "C-H", "radicals_formed": "O=C(NC(C1CC1)C1CC1)c1c[c]ccc1 + hydrogen atom ([H])", "bond_dissociation_enthalpy_kcal_per_mol": 112.7}
{"bond": "C-H", "radicals_formed": "O=C(NC(C1CC1)C1CC1)c1cc[c]cc1 + hydrogen atom ([H])", "bond_dissociation_enthalpy_kcal_per_mol": 112.8}

**O=C(NC(CO)C1CC1)c1ccccc1**

{"bond": "C-C", "radicals_formed": "O=C(N[CH]C1CC1)c1ccccc1 + [CH2]O", "bond_dissociation_enthalpy_kcal_per_mol": 81.6}
{"bond": "C-H", "radicals_formed": "O=C(N[C](CO)C1CC1)c1ccccc1 + hydrogen atom ([H])", "bond_dissociation_enthalpy_kcal_per_mol": 92.0}
{"bond": "C-H", "radicals_formed": "O=C(NC([CH]O)C1CC1)c1ccccc1 + hydrogen atom ([H])", "bond_dissociation_enthalpy_kcal_per_mol": 92.8}
{"bond": "C-C", "radicals_formed": "O=C(N[CH]CO)c1ccccc1 + [CH]1CC1", "bond_dissociation_enthalpy_kcal_per_mol": 93.1}
{"bond": "C-N", "radicals_formed": "[NH]C(=O)c1ccccc1 + OC[CH]C1CC1", "bond_dissociation_enthalpy_kcal_per_mol": 95.3}
{"bond": "C-O", "radicals_formed": "[CH2]C(NC(=O)c1ccccc1)C1CC1 + hydroxyl radical ([OH])", "bond_dissociation_enthalpy_kcal_per_mol": 96.7}
{"bond": "C-N", "radicals_formed": "O=[C]c1ccccc1 + [NH]C(CO)C1CC1", "bond_dissociation_enthalpy_kcal_per_mol": 97.3}
{"bond": "C-C", "radicals_formed": "O=[C]NC(CO)C1CC1 + phenyl radical ([c]1ccccc1)", "bond_dissociation_enthalpy_kcal_per_mol": 102.3}
{"bond": "N-H", "radicals_formed": "O=C([N]C(CO)C1CC1)c1ccccc1 + hydrogen atom ([H])", "bond_dissociation_enthalpy_kcal_per_mol": 106.0}
{"bond": "O-H", "radicals_formed": "[O]CC(NC(=O)c1ccccc1)C1CC1 + hydrogen atom ([H])", "bond_dissociation_enthalpy_kcal_per_mol": 106.2}
{"bond": "C-H", "radicals_formed": "O=C(NC(CO)[C]1CC1)c1ccccc1 + hydrogen atom ([H])", "bond_dissociation_enthalpy_kcal_per_mol": 106.9}
{"bond": "C-H", "radicals_formed": "O=C(NC(CO)C1[CH]C1)c1ccccc1 + hydrogen atom ([H])", "bond_dissociation_enthalpy_kcal_per_mol": 109.4}
{"bond": "C-H", "radicals_formed": "O=C(NC(CO)C1CC1)c1[c]cccc1 + hydrogen atom ([H])", "bond_dissociation_enthalpy_kcal_per_mol": 110.6}
{"bond": "C-H", "radicals_formed": "O=C(NC(CO)C1CC1)c1c[c]ccc1 + hydrogen atom ([H])", "bond_dissociation_enthalpy_kcal_per_mol": 112.9}
{"bond": "C-H", "radicals_formed": "O=C(NC(CO)C1CC1)c1cc[c]cc1 + hydrogen atom ([H])", "bond_dissociation_enthalpy_kcal_per_mol": 112.9}